## Vibrations, calculated (isolated molecules, harmonic)

### COc1cccc(C(=O)Oc2ccc3cocc3c2)c1, C16H12O4

Harmonic vibrations (cm^-1): 19, 30, 40, 66, 98, 123, 157, 179, 195, 220, 233, 283, 318, 333, 375, 431, 434, 443, 457, 468, 525, 554, 579, 600, 605, 617, 679, 686, 693, 745, 748, 752, 764, 798, 805, 819, 836, 884, 901, 905, 927, 928, 965, 969, 997, 1012, 1076, 1080, 1101, 1109, 1156, 1169, 1179, 1183, 1202, 1213, 1238, 1255, 1264, 1294, 1311, 1319, 1350, 1365, 1411, 1450, 1466, 1492, 1507, 1517, 1526, 1528, 1591, 1596, 1640, 1652, 1700, 1787, 3026, 3096, 3162, 3193, 3197, 3209, 3210, 3216, 3229, 3230, 3287, 3291
Zero-point energy: 641.6 kJ/mol
Entropy at 298.15 K (vibrations below 60 cm^-1 counted as 60): 538.6 J/(mol K)
Rotational constants (GHz): 1.155, 0.127, 0.122

### COc1cccc([C@@H](C#N)C(O)O)c1F, C10H10FNO3

Harmonic vibrations (cm^-1): 32, 58, 76, 100, 119, 129, 162, 221, 226, 260, 281, 314, 317, 330, 356, 389, 432, 450, 511, 537, 565, 572, 607, 643, 723, 741, 777, 797, 836, 855, 895, 954, 981, 1034, 1090, 1106, 1121, 1127, 1183, 1194, 1212, 1222, 1238, 1291, 1299, 1314, 1318, 1346, 1365, 1426, 1454, 1479, 1507, 1514, 1519, 1538, 1638, 1672, 2296, 3027, 3082, 3090, 3098, 3166, 3197, 3211, 3226, 3774, 3837
Zero-point energy: 499.2 kJ/mol
Entropy at 298.15 K (vibrations below 60 cm^-1 counted as 60): 499.2 J/(mol K)
Rotational constants (GHz): 1.181, 0.368, 0.322

### COc1cccc([C@@H](C#N)O[C@@]2(C)NOC[C@]2(N)S(N)(=O)=O)c1, C13H18N4O5S

Harmonic vibrations (cm^-1): 23, 30, 39, 57, 84, 96, 98, 104, 139, 140, 178, 188, 202, 218, 228, 236, 236, 281, 287, 302, 311, 315, 337, 346, 359, 364, 397, 418, 430, 445, 459, 472, 500, 518, 540, 558, 589, 615, 623, 645, 659, 663, 711, 772, 787, 803, 812, 872, 878, 896, 909, 910, 921, 943, 970, 993, 1013, 1021, 1028, 1032, 1056, 1076, 1081, 1086, 1088, 1106, 1178, 1180, 1182, 1183, 1196, 1220, 1222, 1239, 1249, 1276, 1287, 1316, 1342, 1348, 1358, 1363, 1374, 1390, 1426, 1456, 1472, 1492, 1496, 1507, 1508, 1517, 1520, 1534, 1582, 1646, 1652, 1657, 2297, 3024, 3065, 3072, 3088, 3094, 3129, 3149, 3157, 3162, 3186, 3199, 3211, 3216, 3447, 3497, 3546, 3584, 3666
Zero-point energy: 847.2 kJ/mol
Entropy at 298.15 K (vibrations below 60 cm^-1 counted as 60): 650.7 J/(mol K)
Rotational constants (GHz): 0.414, 0.155, 0.138